Molecules in contact (computed, gas phase, best geometry found, against the relaxed molecules far apart, ±0.004 eV)

pair,energy gained on contact (eV),closest contact
C[P@@H]C(F)(F)F with Fc1ccccc1,0.179,H···H 2.75 Å
SC[SiH2]Br with F,0.250,S···H 2.23 Å
CC=O with CSC,0.219,O···H 2.51 Å
F with CNC(C)=O,0.565,H···O 1.61 Å
COC[N+](=O)[O-] with c1cc[nH]c1,0.412,O···H 2.47 Å
CBP(C)C with Oc1ccccc1,0.310,P···H 2.48 Å

22
C[P@@H]C(F)(F)F and Fc1ccccc1, energy gained on contact 0.179 eV
C 0.8076 0.8990 -2.1476
P -0.1583 1.9927 -1.0324
C -1.8679 1.4533 -1.5650
F -2.7966 1.9682 -0.7470
F -2.0635 0.1238 -1.5815
F -2.1383 1.8916 -2.8052
H 1.8344 0.8731 -1.7856
H 0.4199 -0.1153 -2.1809
H 0.8109 1.3266 -3.1482
H -0.1832 1.1576 0.1035
F 2.5266 -1.4829 -0.2033
C 1.4846 -1.2293 0.6084
C 1.6929 -0.4496 1.7318
C 0.6067 -0.1822 2.5591
C -0.6532 -0.6863 2.2527
C -0.8302 -1.4681 1.1159
C 0.2459 -1.7499 0.2811
H 2.6807 -0.0696 1.9451
H 0.7479 0.4235 3.4425
H -1.4938 -0.4683 2.8946
H -1.8082 -1.8550 0.8697
H 0.1350 -2.3528 -0.6078

11
SC[SiH2]Br and F, energy gained on contact 0.250 eV
S 0.8683 -0.6566 1.4454
C -0.5637 -0.8378 0.3437
Si -0.3760 0.0707 -1.2765
Br 1.3762 -0.7750 -2.3330
H 1.8235 -0.7646 0.5115
H -0.7769 -1.8935 0.1836
H -1.4060 -0.4027 0.8851
H -1.5564 -0.1560 -2.1235
H -0.1257 1.4976 -1.0493
F 0.1775 2.3834 1.7239
H 0.5593 1.5345 1.6893

16
CC=O and CSC, energy gained on contact 0.219 eV
C 1.7102 1.6654 -0.0162
C 0.3043 1.6599 -0.5280
O -0.0410 1.1254 -1.5569
H 1.7201 1.3223 1.0175
H 2.0878 2.6892 -0.0270
H 2.3425 1.0355 -0.6351
H -0.4316 2.2038 0.0875
C -2.1222 -0.8117 0.2923
S -0.6230 -0.8952 1.2832
C 0.4197 -1.7753 0.1109
H -1.9301 -0.2753 -0.6353
H -2.8679 -0.2757 0.8745
H -2.4925 -1.8119 0.0775
H 1.4046 -1.8752 0.5611
H 0.0191 -2.7673 -0.0872
H 0.4999 -1.2138 -0.8188